Electron affinities of radicals (calculated, gas phase, 298.15 K, from a machine-learned potential, ±0.6 kcal/mol)

radical: anion; electron affinity (kcal/mol)
- COCCC([O])(OC)N(C)C: COCCC([O-])(OC)N(C)C; 64.4
- COCCC([O])(OC)c1ccc(Cl)cc1: COCCC([O-])(OC)c1ccc(Cl)cc1; 70.3